## Geometry, computed (isolated molecules, Å, at the energy minimum)

30
C9H16N2O3
C 0.3473 1.0807 -0.8035
O 3.4885 -1.2369 -0.5152
C -3.5958 -0.6356 -0.1776
H 2.6994 -3.7067 0.2889
H -4.4522 -0.1812 0.3192
H 2.7738 -2.6186 1.6665
C 1.1888 0.0410 -1.4954
C 2.2921 1.8545 0.3611
H 2.2160 0.3441 -1.6780
C 2.2346 -2.8369 0.7477
N 1.2291 -1.1260 -0.6347
C -1.7533 1.9001 -0.2019
O -1.5481 -1.2933 0.8350
H 1.1954 -3.0583 0.9786
H 2.7344 0.8685 0.4791
H -2.9007 1.4336 1.5757
H -3.7537 -1.7015 -0.3070
H -1.3116 2.8431 0.1230
O 0.8691 1.7898 0.2238
N -0.8879 1.1410 -1.0909
H 2.4675 2.4492 1.2508
H -1.1763 1.0103 1.6843
C -2.3322 -0.3937 0.6005
H 0.7034 -0.1907 -2.4398
C -2.0459 1.0281 1.0314
H -3.4899 -0.1644 -1.1560
H 2.7362 2.3528 -0.4996
C 2.3917 -1.6646 -0.1873
H -2.6758 2.1165 -0.7378
H 0.3562 -1.4450 -0.2411

Structure: CO/C(CNC(C)=O)=N\CCC(C)=O

22
C6H11FN2O2
C -2.7679 1.3716 -2.0841
F -0.3824 1.1388 3.7695
C 0.4839 0.3788 3.0179
H -3.1810 1.5981 -1.1042
C -1.5155 0.5370 -2.0127
C 0.2595 -0.3263 -0.6238
H 2.9145 -0.9961 -0.5944
H 0.4995 -0.6245 3.4447
H 1.4733 0.8307 3.0956
H -2.5328 2.3030 -2.5955
H 0.1275 -1.3633 -0.9407
C 0.6893 -0.2761 0.8141
H 1.9441 -2.4504 -0.2480
O -1.0153 0.0161 -2.9973
C 2.5483 -1.6577 0.1878
H 1.0428 0.0891 -1.2628
H -1.3427 0.8417 0.0404
N -0.9608 0.4087 -0.7846
N 0.0160 0.3684 1.6685
O 1.8150 -0.9337 1.1759
H 3.3895 -2.0940 0.7140
H -3.5045 0.8402 -2.6804

Structure: CO/C(CNC(C)=O)=N\CF